Computed isomers of C6H12O3 (isolated molecules, 298.15 K, from a machine-learned potential, ±0.8 kJ/mol)

isomer: ΔH relative to the lowest isomer listed (kJ/mol)
COC/C(O)=C/CCO: 0.0
COC/C(O)=C\CCO: 5.5